## Calculated reaction enthalpies from bond strengths (gas phase, 298.15 K, bond dissociation enthalpies in kJ/mol, ±2 kJ/mol)

CC(=O)c1cc(C)on1 + hydrogen peroxide, OO → CC(=O)c1cc(CO)on1 + water, O: ΔH -241 kJ/mol
  broken: C-H in CC(=O)c1cc(C)on1 379, O-O in hydrogen peroxide, OO 210
  formed: C-O in CC(=O)c1cc(CO)on1 334, H-O in water, O 496

CSc1cccc(S(=O)(=O)NCC(C)=O)c1 + hydrogen chloride, Cl → chloromethane, CCl + CC(=O)CNS(=O)(=O)c1cccc(S)c1: ΔH 29 kJ/mol
  broken: C-S in CSc1cccc(S(=O)(=O)NCC(C)=O)c1 288, Cl-H in hydrogen chloride, Cl 431
  formed: C-Cl in chloromethane, CCl 350, S-H in CC(=O)CNS(=O)(=O)c1cccc(S)c1 340